Computed isomers (isolated molecules, 298.15 K)

C3H6ClFS (±1.2 kJ/mol):

| isomer | ΔH relative to the lowest isomer listed (kJ/mol) |
| --- | --- |
| CS[C@@H](F)CCl | 0 |
| FCSCCCl | 4 |

C12H15NO2 (±1 kJ/mol):

| isomer | ΔH relative to the lowest isomer listed (kJ/mol) |
| --- | --- |
| C/N=C(\CC(=O)OC)c1ccc(C)cc1 | 0 |
| C/N=C(/CC(=O)OC)c1ccc(C)cc1 | 3 |

C7H14O3 (±1.9 kJ/mol):

| isomer | ΔH relative to the lowest isomer listed (kJ/mol) |
| --- | --- |
| CCC[C@@H](O)COC(C)=O | 0 |
| CC(=O)OC[C@@H](C)CCO | 7 |
| COC(=O)CCCCCO | 21 |
| COCCCCC(=O)OC | 69 |
| COCC[C@@H](CO)C(C)=O | 97 |
| CC(C)COCOCC=O | 137 |
| COC[C@@H](O)[C@H](O)C1CC1 | 181 |
| C=CCCOCOCOC | 216 |

C13H25N3O (±1.1 kJ/mol):

| isomer | ΔH relative to the lowest isomer listed (kJ/mol) |
| --- | --- |
| CN([C@@H]1CCCN1)[C@@H]1COC[C@@H]2CNCC[C@@H]21 | 0 |
| CN([C@@H]1CCCN1)[C@@H]1COC[C@H]2CNCC[C@H]21 | 4 |
| CN([C@@H]1CCCN1)[C@@H]1COC[C@H]2CNCC[C@@H]21 | 7 |
| CN([C@@H]1CCCN1)[C@H]1COC[C@@H]2CNCC[C@@H]21 | 16 |

C12H22O2 (±1 kJ/mol):

| isomer | ΔH relative to the lowest isomer listed (kJ/mol) |
| --- | --- |
| CC[C@@H](O)[C@@H]1C[C@H]2CCC[C@H]2[C@@H]1OC | 0 |
| CC[C@@H](O)[C@@H]1C[C@H]2CCC[C@H]2[C@H]1OC | 10 |
| CC[C@@H](O)[C@@H]1C[C@@H]2CCC[C@H]2[C@@H]1OC | 35 |
| CC[C@@H](O)[C@@H]1C[C@H]2CCC[C@@H]2[C@H]1OC | 40 |

C7H11NO (±0.8 kJ/mol):

| isomer | ΔH relative to the lowest isomer listed (kJ/mol) |
| --- | --- |
| CC#CC/N=C(\C)OC | 0 |
| CC#CC/N=C(/C)OC | 21 |

C11H10 (±0.9 kJ/mol):

| isomer | ΔH relative to the lowest isomer listed (kJ/mol) |
| --- | --- |
| C#C/C=C/C=C/C=C/CC#C | 0 |
| C#C/C=C/C=C\C=C\CC#C | 6 |
| C#C/C=C/C=C/C=C\CC#C | 8 |
| C#C/C=C/C=C\C=C/CC#C | 15 |

C6H8ClFS (±0.8 kJ/mol):

| isomer | ΔH relative to the lowest isomer listed (kJ/mol) |
| --- | --- |
| C=C[C@@H](CF)S/C=C\Cl | 0 |
| C=C[C@@H](CF)S/C=C/Cl | 1 |